Calculated tautomeric equilibria (gas phase, 298.15 K, ±0.4 to 0.8 kcal/mol)

tautomer A: tautomer B | ΔH (A to B) (kcal/mol) | ΔG (A to B) (kcal/mol)
OC1=C(O)C(C2CO2)CC1: O=C1C(O)CCC1C1CO1 | -6.0 | -6.2
OC1=CCC(C2CO2)C1O: O=C1C(O)CCC1C1CO1 | -10.1 | -10.1
OC1=C(C2CO2)CCC1O: O=C1C(O)CCC1C1CO1 | -6.5 | -6.3
O=C1CCC(C2CO2)C1O: O=C1C(O)CCC1C1CO1 | 1.5 | 1.5
COC(=O)N1CCC(O)C=C1O: COC(=O)N1CCC(O)CC1=O | -9.6 | -9.8
CCOc1n[nH]c(=O)s1: CCOc1nnc(O)s1 | 12.0 | 12.2
C=C[SiH2]CN=C(C)O: C=C[SiH2]CNC(C)=O | -12.6 | -12.5
C=C[SiH2]CNC(=C)O: C=C[SiH2]CNC(C)=O | -24.9 | -25.3
C[Si](C)(C)C1C=C1C(=N)O: C[Si](C)(C)C1C=C1C(N)=O | -10.5 | -11.0
CC(C)(C)CC(=N)C(O)O: CC(C)(C)CC(N)C(=O)O | -17.2 | -17.0
CC(C)(C)C=C(N)C(O)O: CC(C)(C)CC(N)C(=O)O | -21.6 | -21.2
CC(C)(C)CC(N)=C(O)O: CC(C)(C)CC(N)C(=O)O | -18.9 | -18.8
CCOC1CCC(=C(C)O)C(OCC)(C(=N)O)C1: CCOC1CCC(C(C)=O)C(OCC)(C(N)=O)C1 | -25.5 | -25.5
C=C(O)C1CCC(OCC)CC1(OCC)C(N)=O: CCOC1CCC(C(C)=O)C(OCC)(C(N)=O)C1 | -10.1 | -11.9
CCOC1CCC(=C(C)O)C(OCC)(C(N)=O)C1: CCOC1CCC(C(C)=O)C(OCC)(C(N)=O)C1 | -10.5 | -9.8
CCOC1CCC(C(C)=O)C(OCC)(C(=N)O)C1: CCOC1CCC(C(C)=O)C(OCC)(C(N)=O)C1 | -16.6 | -17.2
CC(=O)NCC=CC(O)=COC(C)=O: CC(=O)NCC=CC(=O)COC(C)=O | -8.1 | -6.5
C=C(O)OCC(=O)C=CCN=C(C)O: CC(=O)NCC=CC(=O)COC(C)=O | -37.8 | -39.6
C=C(O)OCC(=O)C=CCNC(C)=O: CC(=O)NCC=CC(=O)COC(C)=O | -28.2 | -27.3
C=C(O)NCC=CC(O)=COC(=C)O: CC(=O)NCC=CC(=O)COC(C)=O | -61.5 | -61.5